**Computed bond dissociation enthalpies (gas phase, 298.15 K, some bonds left out, from a machine-learned potential, ±1.9 kJ/mol)**

CS(=O)CSSCc1ccco1:

bond: radicals formed, bond dissociation enthalpy (kJ/mol)
C-H: CS(=O)CSSCc1[c]cco1 + [H] (hydrogen atom), 505.0
C-H: CS(=O)CSSCc1c[c]co1 + [H] (hydrogen atom), 500.8
C-H: CS(=O)CSSCc1cc[c]o1 + [H] (hydrogen atom), 495.4
C-C: [CH2]SSCS(C)=O + [c]1ccco1, 450.2
C-H: [CH2]S(=O)CSSCc1ccco1 + [H] (hydrogen atom), 427.8
C-H: CS(=O)[CH]SSCc1ccco1 + [H] (hydrogen atom), 390.9
C-H: CS(=O)CSS[CH]c1ccco1 + [H] (hydrogen atom), 351.8
S-S: CS(=O)C[S] + [S]Cc1ccco1, 287.1
C-S: [CH2]S(C)=O + [S]SCc1ccco1, 252.0
C-S: [CH3] (methyl radical) + O=[S]CSSCc1ccco1, 229.6
C-S: C[S]=O + [CH2]SSCc1ccco1, 204.9
C-S: CS(=O)CS[S] + [CH2]c1ccco1, 197.9

CSCSSCC(F)F:

C-F: CSCSSC[CH]F + [F] (fluorine atom), 499.9
C-H: CSCSSC[C](F)F + [H] (hydrogen atom), 424.5
C-H: CSCSS[CH]C(F)F + [H] (hydrogen atom), 402.9
C-H: [CH2]SCSSCC(F)F + [H] (hydrogen atom), 395.5
C-H: CS[CH]SSCC(F)F + [H] (hydrogen atom), 376.5
C-C: [CH2]SSCSC + F[CH]F, 374.2
C-S: [CH3] (methyl radical) + FC(F)CSSC[S], 316.1
C-S: C[S] + [CH2]SSCC(F)F, 287.3
S-S: CSC[S] + FC(F)C[S], 276.9
C-S: CSCS[S] + [CH2]C(F)F, 254.6
C-S: [CH2]SC + FC(F)CS[S], 223.5

CSCSSCOc1ccccc1:

C-H: CSCSSCOc1cc[c]cc1 + [H] (hydrogen atom), 476.0
C-H: CSCSSCOc1c[c]ccc1 + [H] (hydrogen atom), 471.5
C-H: CSCSSCOc1[c]cccc1 + [H] (hydrogen atom), 469.0
C-H: [CH2]SCSSCOc1ccccc1 + [H] (hydrogen atom), 397.0
C-H: CSCSS[CH]Oc1ccccc1 + [H] (hydrogen atom), 393.4
C-H: CS[CH]SSCOc1ccccc1 + [H] (hydrogen atom), 371.7
C-S: [CH3] (methyl radical) + [S]CSSCOc1ccccc1, 313.6
C-S: C[S] + [CH2]SSCOc1ccccc1, 287.8
S-S: CSC[S] + [S]COc1ccccc1, 278.1
C-O: [CH2]SSCSC + [O]c1ccccc1 (phenoxy radical), 259.0
C-S: CSCS[S] + [CH2]Oc1ccccc1, 242.8
C-S: [CH2]SC + [S]SCOc1ccccc1, 229.2

CSSC (dimethyl disulfide):

C-H: [CH2]SSC + [H] (hydrogen atom), 398.3
S-S: C[S] + C[S], 265.5
C-S: [CH3] (methyl radical) + CS[S], 244.2

CSSCB(O)O:

B-O: CSSC[B]O + [OH] (hydroxyl radical), 627.8
O-H: CSSCB([O])O + [H] (hydrogen atom), 482.6
C-B: [CH2]SSC + O[B]O, 417.1
C-H: [CH2]SSCB(O)O + [H] (hydrogen atom), 402.3
C-H: CSS[CH]B(O)O + [H] (hydrogen atom), 374.1
S-S: C[S] + OB(O)C[S], 268.0
C-S: [CH3] (methyl radical) + OB(O)CS[S], 241.8
C-S: CS[S] + [CH2]B(O)O, 235.5

CSSCBr:

C-H: [CH2]SSCBr + [H] (hydrogen atom), 402.4
C-H: CSS[CH]Br + [H] (hydrogen atom), 395.2
S-S: C[S] + [S]CBr, 275.0
C-Br: [CH2]SSC + [Br] (bromine atom), 266.5
C-S: [CH3] (methyl radical) + [S]SCBr, 254.1
C-S: CS[S] + [CH2]Br, 239.9